Computed geometry (isolated molecules, Å, at the energy minimum):

CS(=O)(=O)CN[C@@]1(Cl)C[C@@H]1Cl, C5H9Cl2NO2S

20
C5H9Cl2NO2S
H -2.94 0.41 -0.35
O -1.36 -2.57 0.61
H 2.01 0.04 -2.12
N 0.55 -0.48 0.05
Cl 2.22 3.15 -0.11
H 0.53 1.83 -1.13
C 1.67 0.37 0.04
C -0.39 -0.23 1.13
S -1.83 -1.25 0.90
C 2.37 0.58 -1.26
H -0.70 0.81 1.13
H 3.44 0.75 -1.20
H -3.42 -1.26 -0.77
H -1.86 -0.62 -1.36
C 1.50 1.67 -0.69
O -2.70 -1.02 2.02
Cl 2.67 0.37 1.51
H 0.81 -1.46 0.03
H -0.02 -0.50 2.13
C -2.59 -0.60 -0.55

Rotational constants (GHz): 1.383, 0.353, 0.331

CCOc1cscc1C(F)(F)F, C7H7F3OS

19
C7H7F3OS
H -2.81 -1.53 0.79
H -1.48 -1.34 -1.32
H -3.81 -0.93 -0.54
O -0.67 -0.16 0.16
H -3.21 0.18 0.70
S 2.47 0.48 -2.02
C 1.61 0.49 1.87
C 2.77 0.64 -0.35
F 1.25 -0.68 2.42
C -1.74 -0.45 -0.73
H 3.75 0.90 0.01
F 0.74 1.41 2.31
F 2.81 0.80 2.38
C 0.82 0.09 -1.76
H -1.88 0.39 -1.41
H 0.17 -0.11 -2.59
C -2.97 -0.70 0.11
C 1.65 0.41 0.39
C 0.52 0.10 -0.42

Rotational constants (GHz): 0.882, 0.747, 0.437

CC(=O)ON[C@@H](C(N)=O)C(=O)O, C5H8N2O5

20
C5H8N2O5
H -0.99 -0.97 0.23
O -0.57 1.35 0.24
O -0.89 -0.77 -2.72
C -0.14 -0.86 -0.45
H -0.19 -3.35 -1.06
O 0.99 -2.79 0.42
H -1.38 2.39 2.42
C -0.57 -1.50 -1.79
C 0.26 1.97 1.12
O 1.44 1.78 1.19
H -0.85 -3.28 -2.68
H -0.93 3.72 1.35
N 0.15 0.54 -0.70
C 1.04 -1.60 0.21
H 1.89 0.09 0.38
N -0.62 -2.84 -1.81
H -0.29 0.76 -1.59
O 2.07 -0.86 0.55
C -0.54 2.91 1.97
H 0.11 3.32 2.74

Rotational constants (GHz): 1.561, 0.615, 0.487